Electron affinities of radicals, calculated (isolated molecules, 298.15 K, ±0.5 kcal/mol)

{"radical": "C#CC1=CC([CH]C#N)C1", "anion": "C#CC1=CC([CH-]C#N)C1", "electron_affinity_kcal_per_mol": 39.1}
{"radical": "C#CC1=CC(c2ccc([NH])cc2)C1", "anion": "C#CC1=CC(c2ccc([NH-])cc2)C1", "electron_affinity_kcal_per_mol": 39.7}
{"radical": "C#CC1=C[C](C(=O)O)C1", "anion": "C#CC1=C[C-](C(=O)O)C1", "electron_affinity_kcal_per_mol": 43.3}
{"radical": "[S]C1C=C1", "anion": "[S-]C1C=C1", "electron_affinity_kcal_per_mol": 44.6}
{"radical": "[O]CCC1=CC1", "anion": "[O-]CCC1=CC1", "electron_affinity_kcal_per_mol": 46.0}
{"radical": "[C]#CC1C=CC1", "anion": "[C-]#CC1C=CC1", "electron_affinity_kcal_per_mol": 67.7}
{"radical": "[C]#CC1=CCC1", "anion": "[C-]#CC1=CCC1", "electron_affinity_kcal_per_mol": 71.2}
{"radical": "[C]#CC1=CC(c2ccc(N)cc2)C1", "anion": "[C-]#CC1=CC(c2ccc(N)cc2)C1", "electron_affinity_kcal_per_mol": 73.5}
{"radical": "[C]#CCC1=CC(Cl)C1", "anion": "[C-]#CCC1=CC(Cl)C1", "electron_affinity_kcal_per_mol": 74.3}
{"radical": "[C]#CC1C=C(C(F)(F)F)C1", "anion": "[C-]#CC1C=C(C(F)(F)F)C1", "electron_affinity_kcal_per_mol": 75.8}
{"radical": "[C]#CC1=CC(c2ccc(F)cc2)C1", "anion": "[C-]#CC1=CC(c2ccc(F)cc2)C1", "electron_affinity_kcal_per_mol": 77.2}
{"radical": "[C]#CC1=CC(CC#N)C1", "anion": "[C-]#CC1=CC(CC#N)C1", "electron_affinity_kcal_per_mol": 80.7}
{"radical": "[C]#CC1=CC(C(=O)O)C1", "anion": "[C-]#CC1=CC(C(=O)O)C1", "electron_affinity_kcal_per_mol": 82.5}
{"radical": "C#CC1=CC(C([O])=O)C1", "anion": "C#CC1=CC(C(=O)[O-])C1", "electron_affinity_kcal_per_mol": 83.4}